**Calculated vibrations (isolated molecules, harmonic)**

Fc1ccc(Cc2ccccc2)s1, C11H9FS:

Vibrational wavenumbers, cm⁻¹: 11, 26, 51, 154, 191, 260, 320, 344, 386, 409, 460, 497, 528, 552, 618, 628, 669, 710, 720, 741, 776, 795, 829, 858, 869, 921, 937, 987, 1006, 1019, 1040, 1050, 1100, 1154, 1173, 1199, 1202, 1229, 1236, 1255, 1314, 1342, 1366, 1377, 1478, 1491, 1533, 1554, 1619, 1635, 1654, 3038, 3084, 3172, 3173, 3187, 3197, 3208, 3208, 3243
Zero-point energy: 4.574 eV
Entropy at 298.15 K (vibrations below 60 cm^-1 counted as 60): 436.6 J/(mol K)
Rotational constants (GHz): 1.652, 0.377, 0.360

CS[C@H]1C[C@H](F)[C@H]1N(C)C, C7H14FNS:

Vibrational wavenumbers, cm⁻¹: 79, 94, 111, 123, 164, 182, 221, 246, 255, 282, 312, 352, 388, 437, 496, 544, 666, 723, 742, 817, 930, 949, 975, 982, 988, 1047, 1059, 1073, 1099, 1124, 1140, 1145, 1192, 1208, 1219, 1262, 1273, 1283, 1300, 1326, 1358, 1369, 1417, 1444, 1473, 1477, 1486, 1492, 1493, 1500, 1508, 1518, 2923, 2942, 2951, 3038, 3074, 3082, 3086, 3088, 3110, 3122, 3130, 3135, 3143, 3146
Zero-point energy: 5.599 eV
Entropy at 298.15 K (vibrations below 60 cm^-1 counted as 60): 440.1 J/(mol K)
Rotational constants (GHz): 1.467, 0.904, 0.627